## Conformers, computed (gas phase, atoms numbered as in the SMILES, hydrogens last, machine-learned potential, ±0.1 kcal/mol)

### CP(C)CCF

conformer,shape,ΔE (kcal/mol)
1,C1-P2-C4-C5 -179°; P2-C4-C5-F6 -178°,0.00
2,C1-P2-C4-C5 -51°; P2-C4-C5-F6 -180°,1.03
3,C1-P2-C4-C5 -177°; P2-C4-C5-F6 -66°,1.28

### OC[C@H]1C=C1C(F)(F)F

conformer,shape,ΔE (kcal/mol)
1,H10-O1-C2-C3 -66°; O1-C2-C3-C4 -28°; C4-C5-C6-F7 -8°,0.00
2,H10-O1-C2-C3 -62°; O1-C2-C3-C4 91°; C4-C5-C6-F7 122°,0.73
3,H10-O1-C2-C3 171°; O1-C2-C3-C4 84°; C4-C5-C6-F7 123°,0.77
4,H10-O1-C2-C3 -175°; O1-C2-C3-C4 -27°; C4-C5-C6-F7 2°,1.02

### COc1c(Cl)c(/C=N\O)c(NO)c(C)c1N(C)C

conformer,shape,ΔE (kcal/mol)
1,C1-O2-C3-C4 -95°; C4-C6-C7-N8 126°; C7-N8-O9-H23 -175°; C6-C10-N11-O12 118°; C10-N11-O12-H25 -62°; hydrogen bond O12-H···O9 2.15 Å,0.00
2,C1-O2-C3-C4 -74°; C4-C6-C7-N8 122°; C7-N8-O9-H23 -178°; C6-C10-N11-O12 -108°; C10-N11-O12-H25 -124°; hydrogen bond N11-H···O9 2.24 Å,0.83
3,C1-O2-C3-C4 75°; C4-C6-C7-N8 124°; C7-N8-O9-H23 -172°; C6-C10-N11-O12 -34°; C10-N11-O12-H25 106°; hydrogen bond O12-H···O9 2.28 Å,1.60
4,C1-O2-C3-C4 -75°; C4-C6-C7-N8 122°; C7-N8-O9-H23 -173°; C6-C10-N11-O12 -35°; C10-N11-O12-H25 106°; hydrogen bond O12-H···O9 2.29 Å,1.74

### CC(C)(C)[C@H]1C[C@H](CN)CO1

conformer,shape,ΔE (kcal/mol)
1,C1-C2-C5-C6 -63°; C6-C7-C8-N9 179°; C7-C8-N9-H27 171°,0.00
2,C1-C2-C5-C6 177°; C6-C7-C8-N9 65°; C7-C8-N9-H27 70°,0.01
3,C1-C2-C5-C6 -176°; C6-C7-C8-N9 -177°; C7-C8-N9-H27 177°,0.05
4,C1-C2-C5-C6 -175°; C6-C7-C8-N9 65°; C7-C8-N9-H27 -67°,0.32
5,C1-C2-C5-C6 -176°; C6-C7-C8-N9 -179°; C7-C8-N9-H27 59°,0.43

### CC(C)(C)[C@H]1C[C@@H](CN)CO1

conformer,shape,ΔE (kcal/mol)
1,C1-C2-C5-C6 59°; C6-C7-C8-N9 177°; C7-C8-N9-H27 65°,0.00
2,C1-C2-C5-C6 -62°; C6-C7-C8-N9 -66°; C7-C8-N9-H27 68°,0.15
3,C1-C2-C5-C6 179°; C6-C7-C8-N9 60°; C7-C8-N9-H27 -65°,0.19
4,C1-C2-C5-C6 178°; C6-C7-C8-N9 -64°; C7-C8-N9-H27 -59°,0.37
5,C1-C2-C5-C6 178°; C6-C7-C8-N9 55°; C7-C8-N9-H27 -61°,1.09

### COCOC(=O)CP(=O)(OC)OC

conformer,shape,ΔE (kcal/mol)
1,C1-O2-C3-O4 74°; O2-C3-O4-C5 -105°; C3-O4-C5-O6 -7°; O4-C5-C7-P8 -66°; C5-C7-P8-O9 -42°,0.00
2,C1-O2-C3-O4 -71°; O2-C3-O4-C5 107°; C3-O4-C5-O6 7°; O4-C5-C7-P8 113°; C5-C7-P8-O9 -46°,0.19
3,C1-O2-C3-O4 -67°; O2-C3-O4-C5 -82°; C3-O4-C5-O6 -6°; O4-C5-C7-P8 -78°; C5-C7-P8-O9 180°,1.99
4,C1-O2-C3-O4 72°; O2-C3-O4-C5 -148°; C3-O4-C5-O6 -9°; O4-C5-C7-P8 -90°; C5-C7-P8-O9 44°,2.28
5,C1-O2-C3-O4 70°; O2-C3-O4-C5 -154°; C3-O4-C5-O6 -10°; O4-C5-C7-P8 -86°; C5-C7-P8-O9 66°,2.62